**Computed geometry (gas phase, Å, at the energy minimum)**

18
C6H6F3NO2
H 1.070 1.418 0.101
N -1.090 0.154 3.135
F -1.261 -2.091 2.681
C -0.400 0.523 2.121
H 2.079 0.541 -4.234
C 0.470 0.542 -0.103
O 2.048 1.666 -1.915
H -0.905 -0.922 0.520
F -2.564 -1.204 4.139
F -2.875 -0.801 2.053
C 1.416 0.702 -2.231
O 0.569 0.043 -1.365
C -0.332 -0.049 0.789
C -1.934 -0.972 2.996
C 1.400 0.028 -3.563
H 1.695 -1.013 -3.446
H 0.226 1.397 2.285
H 0.389 0.041 -3.963

Structure: CC(=O)O/C=C/C=N\C(F)(F)F